Calculated positions (Å), relaxed molecules. Atoms in the order of the SMILES, hydrogens last

atom  x (Å)   y (Å)   z (Å)
O1    1.521   -2.130  -0.978
C2    2.374   -1.293  -0.816
O3    3.686   -1.601  -0.794
C4    2.142   0.181   -0.639
C5    0.667   0.530   -0.559
C6    0.063   0.114   0.778
O7    0.730   0.766   1.849
C8    -1.427  0.392   0.886
O9    -1.587  1.804   0.822
C10   -2.266  -0.282  -0.172
O11   -3.619  0.028   0.156
H12   3.742   -2.554  -0.928
H13   2.628   0.679   -1.480
H14   2.669   0.503   0.259
H15   0.535   1.606   -0.679
H16   0.141   0.035   -1.375
H17   0.222   -0.954  0.929
H18   0.361   1.654   1.895
H19   -1.761  0.031   1.863
H20   -2.531  1.976   0.872
H21   -2.015  0.110   -1.158
H22   -2.093  -1.361  -0.158
H23   -4.182  -0.233  -0.573

Bonds of each atom but hydrogen, with their lengths:
O1: C2 1.206
C2: O1 1.206, O3 1.348, C4 1.503
O3: C2 1.348, H12 0.964
C4: C2 1.503, C5 1.518, H13 1.092, H14 1.090
C5: C4 1.518, C6 1.525, H15 1.091, H16 1.090
C6: C5 1.525, O7 1.420, C8 1.520, H17 1.090
O7: C6 1.420, H18 0.963
C8: C6 1.520, O9 1.422, C10 1.509, H19 1.094
O9: C8 1.422, H20 0.961
C10: C8 1.509, O11 1.426, H21 1.090, H22 1.093
O11: C10 1.426, H23 0.957

Double bond: O1=C2

SMILES: O=C(O)CC[C@@H](O)[C@@H](O)CO

---

atom  x (Å)   y (Å)   z (Å)
N1    0.012   -2.004  0.538
C2    0.132   -1.316  1.696
O3    0.003   -1.823  2.790
C4    0.472   0.173   1.575
C5    -0.098  0.849   0.366
S6    -1.440  1.778   0.386
O7    0.626   0.553   -0.720
C8    0.189   1.100   -1.986
O9    -0.941  0.472   -2.450
H10   0.187   -1.578  -0.353
H11   -0.170  -2.988  0.596
H12   1.560   0.252   1.546
H13   0.099   0.647   2.475
H14   1.006   0.879   -2.661
H15   0.052   2.170   -1.842
H16   -1.688  0.834   -1.957

Bonds of each atom but hydrogen, with their lengths:
N1: C2 1.352, H10 1.003, H11 1.002
C2: N1 1.352, O3 1.213, C4 1.532
O3: C2 1.213
C4: C2 1.532, C5 1.498, H12 1.091, H13 1.083
C5: C4 1.498, S6 1.632, O7 1.338
S6: C5 1.632
O7: C5 1.338, C8 1.447
C8: O7 1.447, O9 1.374, H14 1.083, H15 1.088
O9: C8 1.374, H16 0.965

Double bonds: C2=O3, C5=S6

SMILES: NC(=O)CC(=S)OCO